**Computed acidities (isolated molecules, 298.15 K, from a machine-learned potential, ±0.02 eV)**

CN(C)c1coc(C(N)=O)n1:

ion formed	atom	deprotonation enthalpy (eV)
CN(C)c1coc(C([NH-])=O)n1	N	15.441

CN(C)c1coc(CO)n1:

ion formed	atom	deprotonation enthalpy (eV)
CN(C)c1coc(C[O-])n1	O	16.054

CN(C)c1coc(N)n1:

ion formed	atom	deprotonation enthalpy (eV)
CN(C)c1coc([NH-])n1	N	15.479

CN(C)c1coc(O)n1:

ion formed	atom	deprotonation enthalpy (eV)
CN(C)c1coc([O-])n1	O	14.482

CN(C)c1coc(S)n1:

ion formed	atom	deprotonation enthalpy (eV)
CN(C)c1coc([S-])n1	S	14.364

CN(C)c1nc(CO)co1:

ion formed	atom	deprotonation enthalpy (eV)
CN(C)c1nc(C[O-])co1	O	16.179

CN(C)c1nc(N)co1:

ion formed	atom	deprotonation enthalpy (eV)
CN(C)c1nc([NH-])co1	N	16.160